Calculated vibrations (isolated molecules, harmonic)

NN[C@H]1COCC[C@H]2SCC[C@H]([C@@H](O)[C@H]3NCCO3)N[C@@H]21, C13H26N4O3S:

Vibrational wavenumbers, cm⁻¹: 24, 30, 43, 66, 74, 85, 106, 119, 131, 159, 177, 215, 228, 247, 256, 264, 282, 290, 314, 334, 345, 384, 411, 413, 430, 449, 458, 469, 503, 522, 553, 582, 585, 643, 676, 704, 722, 757, 769, 821, 859, 862, 880, 896, 902, 904, 921, 928, 957, 968, 977, 980, 984, 1026, 1039, 1064, 1066, 1069, 1084, 1088, 1112, 1122, 1134, 1152, 1155, 1160, 1170, 1181, 1188, 1198, 1203, 1219, 1227, 1234, 1247, 1254, 1265, 1276, 1295, 1302, 1311, 1323, 1329, 1333, 1340, 1346, 1355, 1362, 1365, 1374, 1379, 1384, 1401, 1406, 1408, 1417, 1426, 1442, 1466, 1482, 1484, 1486, 1501, 1504, 1510, 1512, 1520, 1534, 1677, 2909, 3002, 3004, 3010, 3022, 3028, 3029, 3034, 3043, 3052, 3055, 3077, 3079, 3087, 3092, 3094, 3099, 3102, 3108, 3140, 3412, 3522, 3526, 3531, 3564, 3807
Zero-point energy: 260.2 kcal/mol
Entropy at 298.15 K (vibrations below 60 cm^-1 counted as 60): 617.8 J/(mol K)
Rotational constants (GHz): 0.427, 0.173, 0.141

NN[C@H]1COCC[C@H]2SCC[C@@H]([C@H](O)[C@H]3NCCO3)N[C@H]21, C13H26N4O3S:

Vibrational wavenumbers, cm⁻¹: 34, 41, 47, 72, 80, 102, 117, 134, 152, 174, 189, 213, 228, 244, 251, 268, 278, 302, 315, 317, 339, 358, 382, 409, 458, 463, 506, 578, 589, 623, 641, 649, 653, 679, 703, 709, 741, 750, 799, 825, 855, 863, 874, 890, 894, 913, 922, 928, 949, 954, 964, 976, 982, 1013, 1025, 1048, 1069, 1081, 1084, 1087, 1103, 1106, 1114, 1144, 1152, 1160, 1172, 1176, 1191, 1196, 1219, 1236, 1239, 1246, 1262, 1268, 1279, 1286, 1303, 1307, 1314, 1320, 1330, 1336, 1338, 1351, 1360, 1367, 1372, 1376, 1381, 1390, 1397, 1399, 1408, 1413, 1426, 1454, 1482, 1492, 1496, 1507, 1512, 1514, 1516, 1520, 1533, 1535, 1673, 2961, 3000, 3021, 3023, 3025, 3036, 3037, 3043, 3053, 3053, 3058, 3059, 3067, 3075, 3082, 3092, 3096, 3101, 3107, 3133, 3457, 3476, 3481, 3483, 3574, 3646
Zero-point energy: 261.2 kcal/mol
Entropy at 298.15 K (vibrations below 60 cm^-1 counted as 60): 604.8 J/(mol K)
Rotational constants (GHz): 0.535, 0.181, 0.164

NN[C@H]1COc2nnsc21, C4H6N4OS:

Vibrational wavenumbers, cm⁻¹: 71, 106, 148, 225, 272, 277, 366, 408, 508, 534, 575, 604, 671, 725, 781, 824, 870, 878, 971, 1013, 1038, 1082, 1128, 1190, 1208, 1254, 1269, 1285, 1313, 1344, 1351, 1443, 1506, 1511, 1546, 1673, 3079, 3121, 3150, 3449, 3469, 3590
Zero-point energy: 74.1 kcal/mol
Entropy at 298.15 K (vibrations below 60 cm^-1 counted as 60): 385.9 J/(mol K)
Rotational constants (GHz): 1.775, 1.179, 0.775

NN[C@H]1CS[C@](NN)(B(O)O)N1, C3H12BN5O2S:

Vibrational wavenumbers, cm⁻¹: 34, 66, 84, 112, 126, 169, 187, 196, 239, 297, 318, 333, 383, 398, 405, 482, 503, 528, 544, 594, 630, 645, 706, 778, 825, 849, 872, 888, 936, 966, 994, 1012, 1020, 1049, 1089, 1106, 1123, 1144, 1181, 1204, 1218, 1262, 1314, 1314, 1351, 1370, 1387, 1441, 1457, 1483, 1491, 1519, 1656, 1673, 3053, 3064, 3145, 3437, 3456, 3465, 3474, 3504, 3584, 3587, 3806, 3862
Zero-point energy: 123.5 kcal/mol
Entropy at 298.15 K (vibrations below 60 cm^-1 counted as 60): 474.3 J/(mol K)
Rotational constants (GHz): 1.113, 0.591, 0.550

NN[C@H]1CSCC[C@H]1/C=N/C(=N\O)c1cn[nH]c1C(=O)C/C=N\O, C13H19N7O3S:

Vibrational wavenumbers, cm⁻¹: 14, 35, 46, 59, 63, 68, 91, 95, 108, 120, 126, 148, 167, 169, 182, 202, 218, 219, 276, 285, 290, 340, 346, 351, 360, 380, 393, 415, 420, 462, 471, 507, 528, 569, 594, 616, 624, 649, 654, 667, 672, 705, 720, 723, 745, 755, 765, 807, 834, 848, 879, 895, 924, 930, 939, 950, 951, 953, 986, 1002, 1013, 1039, 1042, 1059, 1087, 1100, 1127, 1138, 1149, 1167, 1186, 1218, 1229, 1240, 1246, 1257, 1296, 1302, 1309, 1314, 1319, 1321, 1340, 1345, 1346, 1368, 1380, 1381, 1397, 1413, 1443, 1447, 1463, 1468, 1474, 1490, 1508, 1536, 1596, 1628, 1680, 1692, 1705, 1733, 2976, 3023, 3034, 3040, 3046, 3057, 3062, 3073, 3110, 3119, 3123, 3189, 3251, 3425, 3538, 3550, 3559, 3649, 3841
Zero-point energy: 214.4 kcal/mol
Entropy at 298.15 K (vibrations below 60 cm^-1 counted as 60): 674.9 J/(mol K)
Rotational constants (GHz): 0.411, 0.129, 0.125

NN[C@H]1CSCCC[C@H]2CCOC[C@H]21, C10H20N2OS:

Vibrational wavenumbers, cm⁻¹: 64, 95, 129, 136, 160, 192, 225, 244, 251, 304, 318, 332, 353, 374, 398, 434, 460, 473, 526, 543, 621, 650, 671, 765, 774, 818, 850, 864, 872, 882, 903, 928, 958, 972, 999, 1015, 1021, 1050, 1066, 1086, 1105, 1123, 1140, 1143, 1155, 1186, 1192, 1204, 1218, 1249, 1252, 1273, 1287, 1300, 1305, 1321, 1331, 1349, 1353, 1360, 1375, 1380, 1392, 1398, 1407, 1418, 1434, 1471, 1478, 1485, 1488, 1505, 1515, 1517, 1528, 1682, 2939, 2982, 2990, 3011, 3013, 3023, 3035, 3043, 3056, 3059, 3074, 3081, 3102, 3106, 3106, 3126, 3132, 3420, 3526, 3568
Zero-point energy: 192.3 kcal/mol
Entropy at 298.15 K (vibrations below 60 cm^-1 counted as 60): 472.7 J/(mol K)
Rotational constants (GHz): 0.743, 0.543, 0.367